## Isomers (calculated, isolated molecules, 298.15 K)

### C15H14O2 (±1.1 kJ/mol)

| isomer | ΔH relative to the lowest isomer listed (kJ/mol) |
| --- | --- |
| C=C(CO/C=C/c1ccccc1)c1ccco1 | 2.6 |
| C=C(CO/C=C\c1ccccc1)c1ccco1 | 0.0 |

### C5H7ClN2O2 (±0.8 kJ/mol)

| isomer | ΔH relative to the lowest isomer listed (kJ/mol) |
| --- | --- |
| N[C@@H]1C(=O)NC(=O)[C@@H]1CCl | 1.1 |
| N[C@@H]1C(=O)NC(=O)[C@H]1CCl | 0.0 |

### C8H13BO2 (±2 kJ/mol)

| isomer | ΔH relative to the lowest isomer listed (kJ/mol) |
| --- | --- |
| C=C(/C=C/B(O)O)C1CCC1 | 10.1 |
| OB(O)/C=C/C=C/C1CCC1 | 8.1 |
| C=C(C)/C=C/[C@@H]1C[C@H]1B(O)O | 0.0 |

### C17H22N2O2S (±1.3 kJ/mol)

| isomer | ΔH relative to the lowest isomer listed (kJ/mol) |
| --- | --- |
| CCO[C@@]1(/C=C\c2cc(/C=N\O)c3c(c2)CC3)CCSCN1 | 19.6 |
| CCO[C@@]1(/C=C\c2cc(/C=N/O)c3c(c2)CC3)CCSCN1 | 11.5 |
| CCO[C@@]1(/C=C/c2cc(/C=N\O)c3c(c2)CC3)CCSCN1 | 6.5 |
| CCO[C@@]1(/C=C/c2cc(/C=N/O)c3c(c2)CC3)CCSCN1 | 0.0 |